Conformers of NC[C@H]1C[C@](NN)(N(CO)C(=O)N[C@]2(F)CC[C@@H](F)[C@@H]2O)[C@H]1Br, computed (isolated molecules, atoms numbered as in the SMILES, hydrogens last, from a machine-learned potential, ±0.004 eV):

conformer,shape,ΔE (eV)
1,H24-N1-C2-C3 177°; N1-C2-C3-C4 73°; C4-C5-N6-N7 171°; C5-N6-N7-H32 151°; C4-C5-N8-C9 -122°; hydrogen bond O21-H···O12 1.99 Å,0.000
2,H24-N1-C2-C3 69°; N1-C2-C3-C4 68°; C4-C5-N6-N7 -175°; C5-N6-N7-H32 101°; C4-C5-N8-C9 -140°; hydrogen bond N13-H···O10 2.14 Å; hydrogen bond O21-H···O12 1.95 Å,0.028
3,H24-N1-C2-C3 175°; N1-C2-C3-C4 72°; C4-C5-N6-N7 -59°; C5-N6-N7-H32 -144°; C4-C5-N8-C9 36°; hydrogen bond N13-H···O10 2.07 Å; hydrogen bond O21-H···O12 2.23 Å,0.042
4,H24-N1-C2-C3 74°; N1-C2-C3-C4 -173°; C4-C5-N6-N7 170°; C5-N6-N7-H32 -90°; C4-C5-N8-C9 -123°; hydrogen bond O21-H···O12 1.77 Å,0.061
5,H24-N1-C2-C3 68°; N1-C2-C3-C4 66°; C4-C5-N6-N7 164°; C5-N6-N7-H32 158°; C4-C5-N8-C9 -143°; hydrogen bond N13-H···O10 2.00 Å; hydrogen bond O21-H···O12 1.85 Å,0.189